Effects of one substituent (calculated, gas phase, 298.15 K, ±0.5 kcal/mol):

Bond dissociation enthalpy

substituent: molecule; product; bond dissociation enthalpy (kcal/mol)
hydroxymethyl: NCC(Cl)CCCO; NCC(Cl)[CH]CCO + [H]; 96.7
H: CCC(Cl)CN; C[CH]C(Cl)CN + [H]; 97.7
allyl: C=CCCCC(Cl)CN; C=CCC[CH]C(Cl)CN + [H]; 97.8
ethyl: CCCCC(Cl)CN; CCC[CH]C(Cl)CN + [H]; 98.4
amino: NCCC(Cl)CN; NC[CH]C(Cl)CN + [H]; 98.7
cyanomethyl: N#CCCCC(Cl)CN; N#CCC[CH]C(Cl)CN + [H]; 98.8
carbamoyl: NCC(Cl)CCC(N)=O; NCC(Cl)[CH]CC(N)=O + [H]; 99.4

carbamoyl: NC(=O)c1ccc2nc(-c3ccccc3)[nH]c2c1; NC(=O)c1[c]cc2nc(-c3ccccc3)[nH]c2c1 + [H]; 111.0
dimethylamino: CN(C)c1ccc2nc(-c3ccccc3)[nH]c2c1; CN(C)c1[c]cc2nc(-c3ccccc3)[nH]c2c1 + [H]; 111.2
acetyl: CC(=O)c1ccc2nc(-c3ccccc3)[nH]c2c1; CC(=O)c1[c]cc2nc(-c3ccccc3)[nH]c2c1 + [H]; 112.1
isopropyl: CC(C)c1ccc2nc(-c3ccccc3)[nH]c2c1; CC(C)c1[c]cc2nc(-c3ccccc3)[nH]c2c1 + [H]; 112.3
methylthio: CSc1ccc2nc(-c3ccccc3)[nH]c2c1; CSc1[c]cc2nc(-c3ccccc3)[nH]c2c1 + [H]; 112.3
cyclopropyl: c1ccc(-c2nc3ccc(C4CC4)cc3[nH]2)cc1; [c]1cc2nc(-c3ccccc3)[nH]c2cc1C1CC1 + [H]; 112.4
vinyl: C=Cc1ccc2nc(-c3ccccc3)[nH]c2c1; C=Cc1[c]cc2nc(-c3ccccc3)[nH]c2c1 + [H]; 112.4
ethyl: CCc1ccc2nc(-c3ccccc3)[nH]c2c1; CCc1[c]cc2nc(-c3ccccc3)[nH]c2c1 + [H]; 112.9
aminomethyl: NCc1ccc2nc(-c3ccccc3)[nH]c2c1; NCc1[c]cc2nc(-c3ccccc3)[nH]c2c1 + [H]; 112.9
methyl: Cc1ccc2nc(-c3ccccc3)[nH]c2c1; Cc1[c]cc2nc(-c3ccccc3)[nH]c2c1 + [H]; 112.9
hydroxymethyl: OCc1ccc2nc(-c3ccccc3)[nH]c2c1; OCc1[c]cc2nc(-c3ccccc3)[nH]c2c1 + [H]; 113.1
methoxy: COc1ccc2nc(-c3ccccc3)[nH]c2c1; COc1[c]cc2nc(-c3ccccc3)[nH]c2c1 + [H]; 113.1
mercapto: Sc1ccc2nc(-c3ccccc3)[nH]c2c1; Sc1[c]cc2nc(-c3ccccc3)[nH]c2c1 + [H]; 113.2
hydroxy: Oc1ccc2nc(-c3ccccc3)[nH]c2c1; Oc1[c]cc2nc(-c3ccccc3)[nH]c2c1 + [H]; 113.5
formyl: O=Cc1ccc2nc(-c3ccccc3)[nH]c2c1; O=Cc1[c]cc2nc(-c3ccccc3)[nH]c2c1 + [H]; 113.7
ethynyl: C#Cc1ccc2nc(-c3ccccc3)[nH]c2c1; C#Cc1[c]cc2nc(-c3ccccc3)[nH]c2c1 + [H]; 114.3
bromo: Brc1ccc2nc(-c3ccccc3)[nH]c2c1; Brc1[c]cc2nc(-c3ccccc3)[nH]c2c1 + [H]; 114.3
cyano: N#Cc1ccc2nc(-c3ccccc3)[nH]c2c1; N#Cc1[c]cc2nc(-c3ccccc3)[nH]c2c1 + [H]; 114.8
fluoro: Fc1ccc2nc(-c3ccccc3)[nH]c2c1; Fc1[c]cc2nc(-c3ccccc3)[nH]c2c1 + [H]; 115.5
nitro: O=[N+]([O-])c1ccc2nc(-c3ccccc3)[nH]c2c1; O=[N+]([O-])c1[c]cc2nc(-c3ccccc3)[nH]c2c1 + [H]; 115.6

Deprotonation enthalpy

substituent: molecule; product; deprotonation enthalpy (kcal/mol)
cyano: N#CCOB(O)O; N#CCOB([O-])O; 345.4
hydroxy: OCOB(O)O; [O-]B(O)OCO; 345.6
bromo: OB(O)OCBr; [O-]B(O)OCBr; 346.4
chloro: OB(O)OCCl; [O-]B(O)OCCl; 348.2
formyl: O=CCOB(O)O; O=CCOB([O-])O; 348.4
2-hydroxyethyl: OCCCOB(O)O; [O-]B(O)OCCCO; 349.6
acetoxy: CC(=O)OCOB(O)O; CC(=O)OCOB([O-])O; 350.0
chloromethyl: OB(O)OCCCl; [O-]B(O)OCCCl; 350.8
4-fluorophenyl: OB(O)OCc1ccc(F)cc1; [O-]B(O)OCc1ccc(F)cc1; 352.4
phenyl: OB(O)OCc1ccccc1; [O-]B(O)OCc1ccccc1; 353.3
2-furyl: OB(O)OCc1ccco1; [O-]B(O)OCc1ccco1; 353.4
propargyl: C#CCCOB(O)O; C#CCCOB([O-])O; 353.5
aminomethyl: NCCOB(O)O; NCCOB([O-])O; 355.5
allyl: C=CCCOB(O)O; C=CCCOB([O-])O; 355.5
methoxymethyl: COCCOB(O)O; COCCOB([O-])O; 355.9
dimethylamino: CN(C)COB(O)O; CN(C)COB([O-])O; 355.9
propynyl: CC#CCOB(O)O; CC#CCOB([O-])O; 356.1
cyclopropyl: OB(O)OCC1CC1; [O-]B(O)OCC1CC1; 357.1
isopropyl: CC(C)COB(O)O; CC(C)COB([O-])O; 357.2
ethyl: CCCOB(O)O; CCCOB([O-])O; 358.1